Spiral of single atoms of H, O and S, H8S10O10, computed

Start (Å):
S (-0.27, 0.58, 0.01); O (-1.18, -0.04, -0.08); S (0.04, -1.68, 0.06); O (1.20, -1.41, 0.06); H (2.04, -0.64, 0.07); S (2.25, 0.59, 0.09); O (1.99, 1.69, -0.07); H (1.04, 2.45, 0.06); S (0.10, 2.90, -0.07); O (-1.10, 2.80, -0.03); H (-2.18, 2.24, -0.01); S (-2.99, 1.36, -0.04); O (-3.41, 0.24, 0.01); H (-3.42, -0.93, 0.02); S (-2.94, -2.07, 0.03); O (-2.19, -2.88, 0.09); H (-1.28, -3.65, 0.04); S (-0.17, -3.94, 0.01); O (1.02, -3.90, -0.03); H (2.17, -3.65, 0.03); S (3.07, -2.86, 0.07); O (3.87, -2.05, 0.07); H (4.39, -0.93, -0.01); S (4.52, 0.09, 0.07); O (4.36, 1.30, -0.01); H (4.08, 2.45, -0.05); S (3.34, 3.47, 0.06); O (2.44, 4.26, 0.03)

Relaxed: 2 H2S2O2, HS2O2, 3 HSO and SO
Energy released: 2671 kcal/mol, ±2%